Relaxed molecules: calculated positions (bohr); atoms in the order of the SMILES, hydrogens last

atom	x (bohr)	y (bohr)	z (bohr)
C1	-1.605	-3.632	6.947
C2	-1.217	-2.116	5.294
C3	-0.795	-0.342	3.224
C4	-1.720	-1.461	0.739
O5	-1.520	0.363	-1.258
C6	0.788	0.601	-2.292
O7	2.614	-0.591	-1.623
C8	0.752	2.503	-4.326
C9	2.892	2.979	-5.546
F10	2.998	4.672	-7.399
H11	-1.928	-4.952	8.423
H12	1.210	0.091	3.067
H13	-1.804	1.417	3.593
H14	-0.637	-3.136	0.253
H15	-3.717	-1.919	0.843
H16	-0.988	3.461	-4.780
H17	4.675	2.067	-5.156

SMILES: C#CCCOC(=O)/C=C/F

---

atom	x (bohr)	y (bohr)	z (bohr)
Si1	-1.476	-4.528	0.076
C2	-2.468	-2.291	-2.472
Si3	-2.748	1.064	-1.431
C4	0.114	2.058	0.332
C5	2.466	2.666	-0.602
C6	4.291	3.141	1.304
C7	3.307	2.884	3.681
S8	0.187	2.082	3.579
H9	-1.734	-7.171	-0.783
H10	1.184	-4.072	0.781
H11	-3.075	-4.174	2.339
H12	-4.289	-2.900	-3.235
H13	-1.098	-2.408	-4.012
H14	-3.076	2.747	-3.633
H15	-4.939	1.328	0.279
H16	2.872	2.772	-2.600
H17	6.230	3.655	0.937
H18	4.252	3.146	5.465

SMILES: [SiH3]C[SiH2]c1cccs1

---

atom	x (bohr)	y (bohr)	z (bohr)
O1	-2.596	-1.570	3.437
C2	-1.188	-0.595	1.946
N3	-0.182	1.808	2.140
C4	1.467	2.457	0.216
O5	2.383	4.497	-0.131
C6	1.958	0.010	-1.246
Cl7	2.444	0.545	-4.490
C8	-0.251	-1.715	-0.533
S9	-2.823	-1.484	-2.804
H10	-0.716	3.039	3.492
H11	3.706	-0.784	-0.506
H12	0.308	-3.674	-0.288
H13	-4.505	-2.534	-1.231

SMILES: O=C1NC(=O)[C@H](Cl)[C@@H]1S

---

atom	x (bohr)	y (bohr)	z (bohr)
C1	6.656	2.437	-6.898
O2	6.952	1.434	-4.437
C3	4.991	1.751	-2.811
C4	5.311	0.715	-0.407
C5	3.413	0.941	1.379
C6	1.156	2.192	0.824
C7	-0.962	2.364	2.721
C8	-3.114	0.583	2.096
O9	-5.289	1.256	1.977
C10	-2.355	-2.144	1.585
O11	-4.479	-3.769	1.551
C12	-5.561	-4.098	3.840
C13	-7.911	-5.657	3.635
O14	-4.691	-3.232	5.753
C15	0.868	3.218	-1.577
C16	2.759	3.017	-3.397
H17	5.027	1.609	-7.851
H18	6.448	4.488	-6.845
H19	8.366	1.948	-7.917
H20	7.060	-0.246	0.022
H21	3.690	0.137	3.240
H22	-1.747	4.263	2.820
H23	-0.271	1.849	4.597
H24	-0.978	-2.752	2.990
H25	-1.501	-2.270	-0.281
H26	-9.260	-4.678	2.431
H27	-8.706	-5.945	5.500
H28	-7.475	-7.462	2.755
H29	-0.864	4.201	-2.052
H30	2.468	3.848	-5.236

SMILES: COc1ccc(CC(=O)COC(C)=O)cc1